## Calculated bond strengths (gas phase, 298.15 K, ±0.02 eV)

### FC(F)(F)OCc1ccccn1

bond: radicals formed | bond dissociation enthalpy (eV)
C-O: [O]C(F)(F)F + [CH2]c1ccccn1 | 3.775
C-H: FC(F)(F)O[CH]c1ccccn1 + [H] | 3.825
C-C: [CH2]OC(F)(F)F + [c]1ccccn1 | 4.311
C-O: F[C](F)F + [O]Cc1ccccn1 | 4.501
C-H: FC(F)(F)OCc1ccc[c]n1 + [H] | 4.673
C-H: FC(F)(F)OCc1c[c]ccn1 + [H] | 4.868
C-H: FC(F)(F)OCc1cc[c]cn1 + [H] | 4.938
C-H: FC(F)(F)OCc1[c]cccn1 + [H] | 4.958
C-F: [F] + F[C](F)OCc1ccccn1 | 5.557

### CC(=O)C(O)C(O)Cc1ccc(N)cc1

C-C: CC(=O)[CH]O + Nc1ccc(C[CH]O)cc1 | 3.106
C-C: CC(=O)C(O)[CH]O + [CH2]c1ccc(N)cc1 | 3.272
C-H: CC(=O)[C](O)C(O)Cc1ccc(N)cc1 + [H] | 3.547
C-C: C[C]=O + Nc1ccc(CC(O)[CH]O)cc1 | 3.581
C-C: [CH3] + Nc1ccc(CC(O)C(O)[C]=O)cc1 | 3.854
N-H: CC(=O)C(O)C(O)Cc1ccc([NH])cc1 + [H] | 3.925
C-H: CC(=O)C(O)C(O)[CH]c1ccc(N)cc1 + [H] | 3.932
C-O: CC(=O)[CH]C(O)Cc1ccc(N)cc1 + [OH] | 3.982
C-H: CC(=O)C(O)[C](O)Cc1ccc(N)cc1 + [H] | 4.104
C-H: [CH2]C(=O)C(O)C(O)Cc1ccc(N)cc1 + [H] | 4.205
C-O: CC(=O)C(O)[CH]Cc1ccc(N)cc1 + [OH] | 4.228
C-N: CC(=O)C(O)C(O)Cc1cc[c]cc1 + [NH2] | 4.519
C-C: [CH2]C(O)C(O)C(C)=O + Nc1cc[c]cc1 | 4.614
O-H: CC(=O)C(O)C([O])Cc1ccc(N)cc1 + [H] | 4.683
O-H: CC(=O)C([O])C(O)Cc1ccc(N)cc1 + [H] | 4.738
C-H: CC(=O)C(O)C(O)Cc1[c]cc(N)cc1 + [H] | 4.870
C-H: CC(=O)C(O)C(O)Cc1c[c]c(N)cc1 + [H] | 4.904